Enthalpies of isomers (calculated, gas phase, 298.15 K)

C10H17NOS (±0.01 eV)

| isomer | enthalpy above the lowest of these (eV) |
| --- | --- |
| C1C[C@@H]2OCN[C@@H]3CSCC[C@@]23C1 | 0.000 |
| C1C[C@@H]2OCN[C@H]3CSCC[C@]32C1 | 0.178 |
| C1C[C@@H]2OCN[C@@H]3CSCC[C@]23C1 | 0.321 |
| C1C[C@@H]2OCN[C@H]3CSCC[C@@]32C1 | 0.926 |

C16H17N3OS (±0.013 eV)

| isomer | enthalpy above the lowest of these (eV) |
| --- | --- |
| O=C(N[C@@H]1C[C@H]2CCC[C@H]2S1)c1ncnc2ccccc12 | 0.000 |
| O=C(N[C@@H]1C[C@@H]2CCC[C@@H]2S1)c1ncnc2ccccc12 | 0.031 |
| O=C(N[C@@H]1C[C@H]2CCC[C@@H]2S1)c1ncnc2ccccc12 | 0.298 |
| O=C(N[C@@H]1C[C@@H]2CCC[C@H]2S1)c1ncnc2ccccc12 | 0.317 |

C12H12N6OS (±0.04 eV)

| isomer | enthalpy above the lowest of these (eV) |
| --- | --- |
| CSc1ccnc(COc2c[nH]c3cc(N)nnc23)n1 | 0.000 |
| CN(C)c1cncc2c(OCc3ncns3)cnnc12 | 0.765 |

C8H12O3 (±0.02 eV)

| isomer | enthalpy above the lowest of these (eV) |
| --- | --- |
| CC/C(O)=C/C(=O)CC(C)=O | 0.000 |
| CC#CCOCOC[C@@H]1CO1 | 3.867 |

C17H15N3O2 (±0.014 eV)

| isomer | enthalpy above the lowest of these (eV) |
| --- | --- |
| O/N=C/CCc1ccccc1Oc1nccc2cnccc12 | 0.000 |
| O/N=C\CCc1ccccc1Oc1nccc2cnccc12 | 0.009 |

C9H10N2O (±0.01 eV)

| isomer | enthalpy above the lowest of these (eV) |
| --- | --- |
| c1cc(N2C[C@@H]2[C@@H]2CO2)ccn1 | 0.000 |
| c1cc(N2C[C@@H]2[C@H]2CO2)ccn1 | 0.025 |

C6H10F3NO (±0.009 eV)

| isomer | enthalpy above the lowest of these (eV) |
| --- | --- |
| CN(/C=C/CO)CC(F)(F)F | 0.000 |
| CN(/C=C\CO)CC(F)(F)F | 0.180 |

C15H25BClN3O3S (±0.015 eV)

| isomer | enthalpy above the lowest of these (eV) |
| --- | --- |
| CC(C)(C)[C@@H]1C[C@H](Cl)CCCC[C@@]1(NC(=O)c1ncsn1)B(O)O | 0.000 |
| CC(C)(C)[C@@H]1C[C@@H](Cl)CCCC[C@]1(NC(=O)c1ncsn1)B(O)O | 0.080 |
| CC(C)(C)[C@@H]1C[C@H](Cl)CCCC[C@]1(NC(=O)c1ncsn1)B(O)O | 0.150 |
| CC(C)(C)[C@@H]1C[C@@H](Cl)CCCC[C@@]1(NC(=O)c1ncsn1)B(O)O | 0.305 |